Enthalpies of isomers, calculated (gas phase, 298.15 K)

**C11H13NO2 (±1 kJ/mol)**

isomer                    enthalpy above the lowest of these (kJ/mol)
NCC(=O)/C=C(\O)Cc1ccccc1  0.0
NCC(=O)/C=C(/O)Cc1ccccc1  40.2

**C10H13N (±0.9 kJ/mol)**

isomer              enthalpy above the lowest of these (kJ/mol)
C/C(=C\N)Cc1ccccc1  0.0
C/C(=C/N)Cc1ccccc1  0.0

**C11H8N2O4 (±1.1 kJ/mol)**

isomer                                          enthalpy above the lowest of these (kJ/mol)
N#C[C@@H]1COC(=O)[C@H]1c1ccc([N+](=O)[O-])cc1   0.0
N#C[C@@H]1COC(=O)[C@@H]1c1ccc([N+](=O)[O-])cc1  5.2

**C10H17NO (±0.9 kJ/mol)**

isomer                          enthalpy above the lowest of these (kJ/mol)
CC(C)[C@@H]1C=CCC[C@H]1C(N)=O   0.0
CC(C)[C@@H]1C=CCC[C@@H]1C(N)=O  7.0

**C10H15NO2S (±1 kJ/mol)**

isomer                                     enthalpy above the lowest of these (kJ/mol)
CO[C@@H]1CS[C@@H]2OC[C@@H](C#N)C[C@H]2C1   0.0
CO[C@@H]1CS[C@@H]2OC[C@H](C#N)C[C@@H]2C1   1.4
CO[C@@H]1CS[C@@H]2OC[C@H](C#N)C[C@H]2C1    8.5
CO[C@@H]1CS[C@@H]2OC[C@@H](C#N)C[C@@H]2C1  20.9

**C17H19N5OS (±1.4 kJ/mol)**

isomer                                                     enthalpy above the lowest of these (kJ/mol)
N#Cc1cnc2ccc([C@@H](O)[C@@H]3C[C@@H]4NCN[C@H]4CCS3)cc2n1   0.0
N#Cc1cnc2ccc([C@@H](O)[C@H]3C[C@@H]4NCN[C@@H]4CCS3)cc2n1   6.7
N#Cc1cnc2ccc([C@@H](O)[C@@H]3C[C@@H]4NCN[C@@H]4CCS3)cc2n1  8.8
N#Cc1cnc2ccc([C@@H](O)[C@@H]3C[C@H]4NCN[C@H]4CCS3)cc2n1    12.3

**C8H14O6 (±3 kJ/mol)**

isomer                               enthalpy above the lowest of these (kJ/mol)
COC(=O)O[C@@H]1C[C@H](O)C[C@]1(O)OC  0.0
COC(=O)C(COC(C)=O)(OC)OC             57.2

**C19H28N2 (±1.3 kJ/mol)**

isomer                                            enthalpy above the lowest of these (kJ/mol)
c1cc2c(c(CC[C@@H]3C[C@H]4CCN[C@@H]4CCN3)c1)CCC2   0.0
c1cc2c(c(CC[C@@H]3C[C@@H]4CCN[C@H]4CCN3)c1)CCC2   4.5
c1cc2c(c(CC[C@@H]3C[C@@H]4CCN[C@@H]4CCN3)c1)CCC2  6.9
c1cc2c(c(CC[C@@H]3C[C@H]4CCN[C@H]4CCN3)c1)CCC2    7.7